## Bond dissociation enthalpies (calculated, isolated molecules, 298.15 K, machine-learned potential, ±2 kJ/mol)

### CC(=O)COC(=O)NCN

{"bond": "C-C", "radicals_formed": "methyl radical ([CH3]) + NCNC(=O)OC[C]=O", "bond_dissociation_enthalpy_kj_per_mol": 360}
{"bond": "C-C", "radicals_formed": "acetyl radical (C[C]=O) + [CH2]OC(=O)NCN", "bond_dissociation_enthalpy_kj_per_mol": 344}
{"bond": "C-O", "radicals_formed": "[CH2]C(C)=O + NCNC([O])=O", "bond_dissociation_enthalpy_kj_per_mol": 348}
{"bond": "C-O", "radicals_formed": "CC(=O)C[O] + NCN[C]=O", "bond_dissociation_enthalpy_kj_per_mol": 415}
{"bond": "C-N", "radicals_formed": "CC(=O)CO[C]=O + [NH]CN", "bond_dissociation_enthalpy_kj_per_mol": 437}
{"bond": "C-N", "radicals_formed": "CC(=O)COC([NH])=O + [CH2]N", "bond_dissociation_enthalpy_kj_per_mol": 392}
{"bond": "C-N", "radicals_formed": "[CH2]NC(=O)OCC(C)=O + amino radical ([NH2])", "bond_dissociation_enthalpy_kj_per_mol": 353}
{"bond": "C-H", "radicals_formed": "[CH2]C(=O)COC(=O)NCN + hydrogen atom ([H])", "bond_dissociation_enthalpy_kj_per_mol": 405}
{"bond": "C-H", "radicals_formed": "CC(=O)[CH]OC(=O)NCN + hydrogen atom ([H])", "bond_dissociation_enthalpy_kj_per_mol": 388}
{"bond": "N-H", "radicals_formed": "CC(=O)COC(=O)[N]CN + hydrogen atom ([H])", "bond_dissociation_enthalpy_kj_per_mol": 453}
{"bond": "C-H", "radicals_formed": "CC(=O)COC(=O)N[CH]N + hydrogen atom ([H])", "bond_dissociation_enthalpy_kj_per_mol": 397}
{"bond": "N-H", "radicals_formed": "CC(=O)COC(=O)NC[NH] + hydrogen atom ([H])", "bond_dissociation_enthalpy_kj_per_mol": 432}

### O=CCN(C=O)CCCl

{"bond": "C-C", "radicals_formed": "formyl radical ([CH]=O) + [CH2]N(C=O)CCCl", "bond_dissociation_enthalpy_kj_per_mol": 316}
{"bond": "C-N", "radicals_formed": "[CH2]C=O + O=C[N]CCCl", "bond_dissociation_enthalpy_kj_per_mol": 363}
{"bond": "C-N", "radicals_formed": "O=CC[N]CCCl + formyl radical ([CH]=O)", "bond_dissociation_enthalpy_kj_per_mol": 393}
{"bond": "C-N", "radicals_formed": "O=CC[N]C=O + [CH2]CCl", "bond_dissociation_enthalpy_kj_per_mol": 391}
{"bond": "C-C", "radicals_formed": "[CH2]N(C=O)CC=O + [CH2]Cl", "bond_dissociation_enthalpy_kj_per_mol": 346}
{"bond": "C-Cl", "radicals_formed": "[CH2]CN(C=O)CC=O + chlorine atom ([Cl])", "bond_dissociation_enthalpy_kj_per_mol": 354}
{"bond": "C-H", "radicals_formed": "O=[C]CN(C=O)CCCl + hydrogen atom ([H])", "bond_dissociation_enthalpy_kj_per_mol": 375}
{"bond": "C-H", "radicals_formed": "O=C[CH]N(C=O)CCCl + hydrogen atom ([H])", "bond_dissociation_enthalpy_kj_per_mol": 344}
{"bond": "C-H", "radicals_formed": "O=[C]N(CC=O)CCCl + hydrogen atom ([H])", "bond_dissociation_enthalpy_kj_per_mol": 396}
{"bond": "C-H", "radicals_formed": "O=CCN([CH]CCl)C=O + hydrogen atom ([H])", "bond_dissociation_enthalpy_kj_per_mol": 383}
{"bond": "C-H", "radicals_formed": "O=CCN(C=O)C[CH]Cl + hydrogen atom ([H])", "bond_dissociation_enthalpy_kj_per_mol": 412}

### C=CCNC(=O)NCO

{"bond": "C-C", "radicals_formed": "vinyl radical ([CH]=C) + [CH2]NC(=O)NCO", "bond_dissociation_enthalpy_kj_per_mol": 394}
{"bond": "C-N", "radicals_formed": "allyl radical ([CH2]C=C) + [NH]C(=O)NCO", "bond_dissociation_enthalpy_kj_per_mol": 323}
{"bond": "C-N", "radicals_formed": "C=CC[NH] + O=[C]NCO", "bond_dissociation_enthalpy_kj_per_mol": 405}
{"bond": "C-N", "radicals_formed": "C=CCN[C]=O + [NH]CO", "bond_dissociation_enthalpy_kj_per_mol": 403}
{"bond": "C-N", "radicals_formed": "C=CCNC([NH])=O + [CH2]O", "bond_dissociation_enthalpy_kj_per_mol": 393}
{"bond": "C-O", "radicals_formed": "[CH2]NC(=O)NCC=C + hydroxyl radical ([OH])", "bond_dissociation_enthalpy_kj_per_mol": 398}
{"bond": "C-H", "radicals_formed": "[CH]=CCNC(=O)NCO + hydrogen atom ([H])", "bond_dissociation_enthalpy_kj_per_mol": 466}
{"bond": "C-H", "radicals_formed": "C=[C]CNC(=O)NCO + hydrogen atom ([H])", "bond_dissociation_enthalpy_kj_per_mol": 456}
{"bond": "C-H", "radicals_formed": "C=C[CH]NC(=O)NCO + hydrogen atom ([H])", "bond_dissociation_enthalpy_kj_per_mol": 333}
{"bond": "N-H", "radicals_formed": "C=CC[N]C(=O)NCO + hydrogen atom ([H])", "bond_dissociation_enthalpy_kj_per_mol": 434}
{"bond": "N-H", "radicals_formed": "C=CCNC(=O)[N]CO + hydrogen atom ([H])", "bond_dissociation_enthalpy_kj_per_mol": 436}
{"bond": "C-H", "radicals_formed": "C=CCNC(=O)N[CH]O + hydrogen atom ([H])", "bond_dissociation_enthalpy_kj_per_mol": 398}
{"bond": "O-H", "radicals_formed": "C=CCNC(=O)NC[O] + hydrogen atom ([H])", "bond_dissociation_enthalpy_kj_per_mol": 454}

### NS(=O)(=O)Cc1ccc(Cl)cc1

{"bond": "N-S", "radicals_formed": "amino radical ([NH2]) + O=[S](=O)Cc1ccc(Cl)cc1", "bond_dissociation_enthalpy_kj_per_mol": 327}
{"bond": "C-S", "radicals_formed": "N[S](=O)=O + [CH2]c1ccc(Cl)cc1", "bond_dissociation_enthalpy_kj_per_mol": 264}
{"bond": "C-C", "radicals_formed": "[CH2]S(N)(=O)=O + Clc1cc[c]cc1", "bond_dissociation_enthalpy_kj_per_mol": 446}
{"bond": "C-Cl", "radicals_formed": "NS(=O)(=O)Cc1cc[c]cc1 + chlorine atom ([Cl])", "bond_dissociation_enthalpy_kj_per_mol": 406}
{"bond": "N-H", "radicals_formed": "[NH]S(=O)(=O)Cc1ccc(Cl)cc1 + hydrogen atom ([H])", "bond_dissociation_enthalpy_kj_per_mol": 446}
{"bond": "C-H", "radicals_formed": "NS(=O)(=O)[CH]c1ccc(Cl)cc1 + hydrogen atom ([H])", "bond_dissociation_enthalpy_kj_per_mol": 386}
{"bond": "C-H", "radicals_formed": "NS(=O)(=O)Cc1[c]cc(Cl)cc1 + hydrogen atom ([H])", "bond_dissociation_enthalpy_kj_per_mol": 474}
{"bond": "C-H", "radicals_formed": "NS(=O)(=O)Cc1c[c]c(Cl)cc1 + hydrogen atom ([H])", "bond_dissociation_enthalpy_kj_per_mol": 480}

### CCNCC(C)C

{"bond": "C-C", "radicals_formed": "methyl radical ([CH3]) + [CH2]NCC(C)C", "bond_dissociation_enthalpy_kj_per_mol": 343}
{"bond": "C-N", "radicals_formed": "ethyl radical ([CH2]C) + CC(C)C[NH]", "bond_dissociation_enthalpy_kj_per_mol": 342}
{"bond": "C-N", "radicals_formed": "CC[NH] + [CH2]C(C)C", "bond_dissociation_enthalpy_kj_per_mol": 346}
{"bond": "C-C", "radicals_formed": "[CH2]NCC + isopropyl radical (C[CH]C)", "bond_dissociation_enthalpy_kj_per_mol": 336}
{"bond": "C-C", "radicals_formed": "C[CH]CNCC + methyl radical ([CH3])", "bond_dissociation_enthalpy_kj_per_mol": 371}
{"bond": "C-H", "radicals_formed": "[CH2]CNCC(C)C + hydrogen atom ([H])", "bond_dissociation_enthalpy_kj_per_mol": 425}
{"bond": "C-H", "radicals_formed": "C[CH]NCC(C)C + hydrogen atom ([H])", "bond_dissociation_enthalpy_kj_per_mol": 382}
{"bond": "N-H", "radicals_formed": "CC[N]CC(C)C + hydrogen atom ([H])", "bond_dissociation_enthalpy_kj_per_mol": 391}
{"bond": "C-H", "radicals_formed": "CCN[CH]C(C)C + hydrogen atom ([H])", "bond_dissociation_enthalpy_kj_per_mol": 385}
{"bond": "C-H", "radicals_formed": "CCNC[C](C)C + hydrogen atom ([H])", "bond_dissociation_enthalpy_kj_per_mol": 405}
{"bond": "C-H", "radicals_formed": "[CH2]C(C)CNCC + hydrogen atom ([H])", "bond_dissociation_enthalpy_kj_per_mol": 425}

### CS(=O)(=O)C1CCC=C1C#N

{"bond": "C-S", "radicals_formed": "methyl radical ([CH3]) + N#CC1=CCCC1[S](=O)=O", "bond_dissociation_enthalpy_kj_per_mol": 303}
{"bond": "C-S", "radicals_formed": "C[S](=O)=O + N#CC1=CCC[CH]1", "bond_dissociation_enthalpy_kj_per_mol": 243}
{"bond": "C-C", "radicals_formed": "CS(=O)(=O)C1[C]=CCC1 + [C]#N", "bond_dissociation_enthalpy_kj_per_mol": 571}
{"bond": "C-H", "radicals_formed": "[CH2]S(=O)(=O)C1CCC=C1C#N + hydrogen atom ([H])", "bond_dissociation_enthalpy_kj_per_mol": 438}
{"bond": "C-H", "radicals_formed": "CS(=O)(=O)[C]1CCC=C1C#N + hydrogen atom ([H])", "bond_dissociation_enthalpy_kj_per_mol": 377}
{"bond": "C-H", "radicals_formed": "CS(=O)(=O)C1[CH]CC=C1C#N + hydrogen atom ([H])", "bond_dissociation_enthalpy_kj_per_mol": 409}
{"bond": "C-H", "radicals_formed": "CS(=O)(=O)C1C[CH]C=C1C#N + hydrogen atom ([H])", "bond_dissociation_enthalpy_kj_per_mol": 343}
{"bond": "C-H", "radicals_formed": "CS(=O)(=O)C1CC[C]=C1C#N + hydrogen atom ([H])", "bond_dissociation_enthalpy_kj_per_mol": 484}